**Reaction enthalpies from bond strengths (computed, gas phase, 298.15 K, bond dissociation enthalpies in kJ/mol, ±2 kJ/mol)**

CP(C)CSC(=O)CCCO + ClCl -> Cl + CP(C)CSC(=O)CC(Cl)CO
Broken: H-C in CP(C)CSC(=O)CCCO 407, Cl-Cl in ClCl 242
Formed: H-Cl in Cl 431, C-Cl in CP(C)CSC(=O)CC(Cl)CO 340
ΔH = 649 - 771 = -122 kJ/mol